Calculated reaction enthalpies from bond strengths (isolated molecules, 298.15 K, bond dissociation enthalpies in kJ/mol, machine-learned potential, ±1.9 kJ/mol)

anisole (COc1ccccc1) + water (O) → methanol (CO) + phenol (Oc1ccccc1): ΔH 17.6 kJ/mol
  broken: C-O in anisole (COc1ccccc1) 271.9, O-H in water (O) 496.4
  formed: C-O in methanol (CO) 384.1, O-H in phenol (Oc1ccccc1) 366.6

CCCCOO + water (O) → hydrogen peroxide (OO) + 1-butanol (CCCCO): ΔH 33.3 kJ/mol
  broken: O-O in CCCCOO 183.8, O-H in water (O) 496.4
  formed: O-O in hydrogen peroxide (OO) 209.5, O-H in 1-butanol (CCCCO) 437.4